Reaction thermochemistry (computed, isolated molecules, 298.15 K, ±0.02 eV)

reaction	ΔH (eV)
OC1CCN(F)CC1 + ClCl → OC1(Cl)CCN(F)CC1 + Cl	-1.543
OC1CCN(F)CC1 → O=C1CCN(F)CC1 + [H][H]	0.705